Computed heats of reaction (isolated molecules, 298.15 K, ±0.7 kcal/mol):

| reaction | ΔH (kcal/mol) |
| --- | --- |
| CC(=O)OC1CN(O)CCO1 + chlorine (ClCl) = CC(=O)OC1CN(O)CC(Cl)O1 + hydrogen chloride (Cl) | -30.3 |
| CC(=O)OC1CN(O)CCO1 + methane (C) = ethane (CC) + O=COC1CN(O)CCO1 | 8.6 |